Calculated proton affinities of CC(C)CC(=O)CC(O)c1ccccc1 (gas phase, 298.15 K, ±0.6 kcal/mol)

ion formed	atom	proton affinity (kcal/mol)
CC(C)CC(=[OH+])CC(O)c1ccccc1	O	212.8